Reaction thermochemistry (calculated, gas phase, 298.15 K, ±3 kJ/mol)

reaction: heat of reaction (kJ/mol), Gibbs energy of reaction (kJ/mol)
CC(N)CCN(C)C + N#N (nitrogen) ⇌ CC(CCN(C)C)N=[N+]=[N-] + [H][H] (hydrogen): 313.5, 321.1
CC(CCN(C)C)n1ccnn1 ⇌ CC(CCN(C)C)N=[N+]=[N-] + C#C (acetylene): 279.2, 226.2
CC (ethane) + CN(C)CCCN=[N+]=[N-] ⇌ CC(CCN(C)C)N=[N+]=[N-] + C (methane): -30.5, -24.2
CN(C)CCC(C)(Cl)N=[N+]=[N-] + Cl (hydrogen chloride) ⇌ CC(CCN(C)C)N=[N+]=[N-] + ClCl (chlorine): 127.9, 124.4